Enthalpies of isomers of C14H11NO2S (computed, isolated molecules, 298.15 K, from a machine-learned potential, ±0.8 kcal/mol)

isomer                                       enthalpy above the lowest of these (kcal/mol)
O=[N+]([O-])c1ccc(C2=C[C@@H](c3cccs3)C2)cc1  99.8
O=[N+]([O-])c1ccc(/C=C/C=C/c2cccs2)cc1       86.3
N#Cc1ccc(CSC(=O)Cc2ccco2)cc1                 23.6
N#Cc1ccc(CC(=O)[C@@H](O)c2cccs2)cc1          18.8
N#Cc1ccc(COC(=O)Cc2cccs2)cc1                 10.5
N#Cc1ccc(CC(=O)OCc2cccs2)cc1                 9.7
N#Cc1ccc(C[C@@H](C(=O)O)c2cccs2)cc1          0.4
N#Cc1ccc([C@@H](Cc2cccs2)C(=O)O)cc1          0.0